# Calculated conformers (isolated molecules, atoms numbered as in the SMILES, hydrogens last, machine-learned potential, ±0.1 kcal/mol)

## CC(=O)Nc1cccc(-c2ccncc2)c1

conformer,shape,energy above the lowest (kcal/mol)
1,C1-C2-N4-C5 -175°; C2-N4-C5-C6 171°; C8-C9-C10-C11 -144°,0.00
2,C1-C2-N4-C5 177°; C2-N4-C5-C6 5°; C8-C9-C10-C11 38°,0.33
3,C1-C2-N4-C5 -1°; C2-N4-C5-C6 -137°; C8-C9-C10-C11 -38°,2.77
4,C1-C2-N4-C5 -2°; C2-N4-C5-C6 49°; C8-C9-C10-C11 -142°,3.01

## CS(=O)(=O)c1ccc(CF)s1

conformer,shape,energy above the lowest (kcal/mol)
1,C1-S2-C5-C6 96°; C7-C8-C9-F10 -104°,0.00
2,C1-S2-C5-C6 -93°; C7-C8-C9-F10 35°,1.06
3,C1-S2-C5-C6 -92°; C7-C8-C9-F10 -40°,1.14

## CC(=O)O[C@H](CCC(=O)O)C(=O)O

conformer,shape,energy above the lowest (kcal/mol)
1,C1-C2-O4-C5 -175°; C2-O4-C5-C6 -174°; O4-C5-C6-C7 -60°; C5-C6-C7-C8 -82°; C6-C7-C8-O9 -16°,0.00
2,C1-C2-O4-C5 -174°; C2-O4-C5-C6 -171°; O4-C5-C6-C7 -60°; C5-C6-C7-C8 179°; C6-C7-C8-O9 1°,0.27
3,C1-C2-O4-C5 180°; C2-O4-C5-C6 -174°; O4-C5-C6-C7 173°; C5-C6-C7-C8 -70°; C6-C7-C8-O9 -4°,0.82
4,C1-C2-O4-C5 -178°; C2-O4-C5-C6 -170°; O4-C5-C6-C7 -62°; C5-C6-C7-C8 177°; C6-C7-C8-O9 -1°,1.17
5,C1-C2-O4-C5 -178°; C2-O4-C5-C6 -173°; O4-C5-C6-C7 63°; C5-C6-C7-C8 -179°; C6-C7-C8-O9 2°,1.24

## C/N=C(/CC(C)(C)C)C(=O)OC

conformer,shape,energy above the lowest (kcal/mol)
1,N2-C3-C4-C5 -102°; C3-C4-C5-C6 178°; N2-C3-C9-O10 44°; C3-C9-O11-C12 -179°,0.00
2,N2-C3-C4-C5 -107°; C3-C4-C5-C6 -66°; N2-C3-C9-O10 -120°; C3-C9-O11-C12 178°,0.24
3,N2-C3-C4-C5 -2°; C3-C4-C5-C6 -179°; N2-C3-C9-O10 -66°; C3-C9-O11-C12 179°,1.80

## C/N=C(\CC(C)(C)C)C(=O)OC

conformer,shape,energy above the lowest (kcal/mol)
1,N2-C3-C4-C5 -96°; C3-C4-C5-C6 66°; N2-C3-C9-O10 -150°; C3-C9-O11-C12 -178°,0.00
2,N2-C3-C4-C5 98°; C3-C4-C5-C6 58°; N2-C3-C9-O10 -36°; C3-C9-O11-C12 -180°,1.71

## OC[C@H](CC(F)(F)F)c1ccco1

conformer,shape,energy above the lowest (kcal/mol)
1,H14-O1-C2-C3 56°; O1-C2-C3-C4 55°; C2-C3-C4-C5 170°; C3-C4-C5-F6 -173°; C2-C3-C9-C10 -112°,0.00
2,H14-O1-C2-C3 179°; O1-C2-C3-C4 -60°; C2-C3-C4-C5 171°; C3-C4-C5-F6 -173°; C2-C3-C9-C10 -111°,0.56
3,H14-O1-C2-C3 60°; O1-C2-C3-C4 52°; C2-C3-C4-C5 70°; C3-C4-C5-F6 171°; C2-C3-C9-C10 -121°,0.62
4,H14-O1-C2-C3 -74°; O1-C2-C3-C4 -58°; C2-C3-C4-C5 166°; C3-C4-C5-F6 66°; C2-C3-C9-C10 -113°,0.68
5,H14-O1-C2-C3 -87°; O1-C2-C3-C4 54°; C2-C3-C4-C5 57°; C3-C4-C5-F6 -72°; C2-C3-C9-C10 18°,0.85